Geometry, calculated (isolated molecules, Å, at the energy minimum)

30
C7H12F3N3O5
C 0.4405 -1.6656 -0.7330
H 3.4757 -0.1107 2.4344
H 1.4518 1.3625 0.1646
F -3.2298 1.9751 0.0681
F -2.1836 1.5103 1.8799
O 0.9061 -2.8852 -1.2542
C -0.6031 1.1027 -0.3743
O -1.7403 0.3195 0.0503
H 1.2057 -2.3210 1.1485
H 0.3133 1.8371 1.4075
H 0.4532 -3.0184 -2.0919
H -0.2531 -0.5504 1.8186
C 1.2259 -1.4172 0.5407
N 1.5848 -0.1190 2.5510
C 0.7084 -0.2619 1.3879
H 0.4030 1.3345 -2.2329
O 2.8102 0.5014 2.1147
O -1.9974 1.4164 -2.8302
F -3.6197 0.1149 1.0813
H 1.6067 -0.4782 -1.9454
C 0.5210 1.0747 0.6561
H 1.1779 0.5839 3.1608
C -2.6783 0.9762 0.7520
O -1.7550 -0.7398 -2.9020
C -0.1367 0.5395 -1.7243
H -0.6315 -1.7137 -0.5297
N -1.4110 0.3755 -2.5748
H -0.9441 2.1214 -0.5492
H 2.2655 -1.2292 0.2620
N 0.6338 -0.6354 -1.7366

Structure: O=[N+]([O-])[C@@H]1N[C@@H](O)C[C@@H](NO)C[C@@H]1OC(F)(F)F